**Calculated reaction thermochemistry (gas phase, 298.15 K, ±3 kJ/mol)**

{"reaction": "O=COc1ccccc1[N+](=O)[O-] + water (O) ⇌ O=COc1ccccc1 + nitric acid (O[N+](=O)[O-])", "heat_of_reaction_kj_per_mol": 106}
{"reaction": "CC(C)CSCCO ⇌ CC(C)CSCC=O + hydrogen ([H][H])", "heat_of_reaction_kj_per_mol": 73}